**Calculated tautomeric equilibria (gas phase, 298.15 K, ±0.6 kcal/mol)**

tautomer A	tautomer B	ΔH (A to B) (kcal/mol)	ΔG (A to B) (kcal/mol)
CC(=O)Nc1cccc(NCBr)c1	C=C(O)Nc1cccc(NCBr)c1	24.7	25.3
CC(=O)Nc1cccc(NCBr)c1	CC(O)=Nc1cccc(NCBr)c1	10.9	11.5